Molecules relaxed and distorted, calculated positions (Å). Atoms in the order of the SMILES, hydrogens last

**O=C[C@H]1N[C@@H]1c1ccc(C(F)(F)F)cc1**

11.14 eV higher:
atom  x (Å)  y (Å)  z (Å)
O1    -3.64  -1.94  -2.38
C2    -3.51  -1.96  -1.32
C3    -2.07  -1.83  -0.58
N4    -0.95  -2.01  -1.66
C5    -1.10  -0.80  -1.22
C6    -0.07  -0.04  -0.48
C7    -0.24  1.32   -0.47
C8    0.55   2.11   0.50
C9    1.76   1.42   1.13
C10   2.65   2.00   1.97
F11   2.89   1.38   3.04
F12   2.52   3.17   2.34
F13   3.94   2.08   1.37
C14   1.78   -0.05  0.93
C15   0.90   -0.85  0.18
H16   -4.22  -2.05  -0.45
H17   -1.75  -2.02  0.38
H18   -1.29  -2.28  -2.52
H19   -1.68  0.00   -1.98
H20   -1.13  1.97   -0.93
H21   0.58   2.89   0.41
H22   2.67   -0.61  1.45
H23   0.99   -1.62  0.07

Relaxed:
atom  x (Å)  y (Å)  z (Å)
O1    -3.67  -1.90  -2.38
C2    -3.40  -1.88  -1.20
C3    -2.00  -1.80  -0.70
N4    -0.94  -2.09  -1.66
C5    -1.16  -0.70  -1.30
C6    -0.13  -0.03  -0.47
C7    -0.20  1.35   -0.29
C8    0.73   2.00   0.51
C9    1.74   1.27   1.13
C10   2.77   1.95   1.96
F11   3.03   1.27   3.09
F12   2.40   3.19   2.32
F13   3.94   2.07   1.31
C14   1.82   -0.11  0.94
C15   0.89   -0.75  0.14
H16   -4.19  -1.90  -0.43
H17   -1.81  -2.09  0.32
H18   -1.39  -2.27  -2.56
H19   -1.68  -0.08  -2.02
H20   -0.99  1.92   -0.77
H21   0.67   3.07   0.65
H22   2.61   -0.67  1.42
H23   0.95   -1.82  -0.02

**COP(=O)(OC)OC[Si](C)(C)C**

Relaxed:
atom  x (Å)  y (Å)  z (Å)
C1    -2.58  -0.34  -3.30
O2    -1.76  0.16   -2.23
P3    -0.44  -0.62  -1.89
O4    -0.55  -2.07  -1.86
O5    0.58   -0.04  -2.93
C6    1.86   -0.68  -3.06
O7    0.02   0.06   -0.55
C8    -0.61  -0.38  0.69
Si9   0.29   0.45   2.12
C10   -0.51  -0.16  3.69
C11   0.10   2.30   1.95
C12   2.09   -0.03  2.05
H13   -3.52  0.19   -3.24
H14   -2.74  -1.41  -3.19
H15   -2.10  -0.13  -4.26
H16   1.72   -1.75  -3.19
H17   2.34   -0.25  -3.93
H18   2.46   -0.49  -2.17
H19   -1.66  -0.11  0.66
H20   -0.54  -1.47  0.74
H21   -0.05  0.29   4.57
H22   -0.41  -1.24  3.79
H23   -1.57  0.08   3.72
H24   0.64   2.82   2.73
H25   -0.95  2.59   2.01
H26   0.49   2.63   0.98
H27   2.66   0.44   2.85
H28   2.21   -1.11  2.15
H29   2.53   0.27   1.10

0.54 eV higher:
atom  x (Å)  y (Å)  z (Å)
C1    -2.58  -0.34  -3.30
O2    -1.76  0.16   -2.23
P3    -0.44  -0.62  -1.89
O4    -0.55  -2.07  -1.86
O5    0.58   -0.04  -2.93
C6    1.86   -0.68  -3.06
O7    0.02   0.06   -0.55
C8    -0.61  -0.38  0.69
Si9   0.29   0.45   2.12
C10   -0.51  -0.16  3.69
C11   0.10   2.30   1.95
C12   2.09   -0.03  2.05
H13   -3.71  0.30   -3.23
H14   -2.74  -1.41  -3.19
H15   -2.10  -0.13  -4.26
H16   1.72   -1.75  -3.19
H17   2.34   -0.25  -3.93
H18   2.46   -0.49  -2.17
H19   -1.66  -0.11  0.66
H20   -0.54  -1.47  0.74
H21   -0.05  0.29   4.57
H22   -0.41  -1.24  3.79
H23   -1.57  0.08   3.72
H24   0.64   2.82   2.73
H25   -0.95  2.59   2.01
H26   0.49   2.63   0.98
H27   2.66   0.44   2.85
H28   2.21   -1.11  2.15
H29   2.53   0.27   1.10